Bonds broken and formed, calculated (gas phase, 298.15 K, bond dissociation enthalpies in kJ/mol, ±3 kJ/mol)

NC(CC=O)c1ccccc1 + CCl -> C + NC(CC=O)c1ccc(Cl)cc1; broken H-C in NC(CC=O)c1ccccc1 472.1, C-Cl in CCl 349.7; formed H-C in C 438.0, C-Cl in NC(CC=O)c1ccc(Cl)cc1 406.4; ΔH 821.8 - 844.4 = -22.6 kJ/mol

NC(CCc1ccccc1)Cc1ccccc1 + C -> CCC(N)Cc1ccccc1 + Cc1ccccc1; broken C-C in NC(CCc1ccccc1)Cc1ccccc1 327.3, C-H in C 438.0; formed C-C in CCC(N)Cc1ccccc1 376.4, C-H in Cc1ccccc1 374.7; ΔH 765.3 - 751.1 = 14.2 kJ/mol